Conformers (calculated, isolated molecules, atoms numbered as in the SMILES, hydrogens last, ±0.1 kcal/mol)

C#C[C@H](CO)CC(N)=O

{"conformer": "1", "shape": "C2-C3-C4-O5 -173°; C3-C4-O5-H14 79°; C2-C3-C6-C7 75°; C3-C6-C7-N8 -95°; C6-C7-N8-H17 170°; hydrogen bond O5-H···O9 2.02 Å", "energy_above_the_lowest_kcal_per_mol": 0.00}
{"conformer": "2", "shape": "C2-C3-C4-O5 -69°; C3-C4-O5-H14 63°; C2-C3-C6-C7 176°; C3-C6-C7-N8 -98°; C6-C7-N8-H17 18°", "energy_above_the_lowest_kcal_per_mol": 1.52}
{"conformer": "3", "shape": "C2-C3-C4-O5 -171°; C3-C4-O5-H14 -43°; C2-C3-C6-C7 -158°; C3-C6-C7-N8 -173°; C6-C7-N8-H17 8°; hydrogen bond O5-H···O9 2.09 Å", "energy_above_the_lowest_kcal_per_mol": 1.84}
{"conformer": "4", "shape": "C2-C3-C4-O5 -76°; C3-C4-O5-H14 -79°; C2-C3-C6-C7 175°; C3-C6-C7-N8 101°; C6-C7-N8-H17 179°; hydrogen bond O5-H···O9 2.02 Å", "energy_above_the_lowest_kcal_per_mol": 2.33}
{"conformer": "5", "shape": "C2-C3-C4-O5 -57°; C3-C4-O5-H14 -73°; C2-C3-C6-C7 65°; C3-C6-C7-N8 -91°; C6-C7-N8-H17 169°; hydrogen bond O5-H···O9 1.99 Å", "energy_above_the_lowest_kcal_per_mol": 2.34}

C#C[C@H](CO)CC1CCC1

{"conformer": "1", "shape": "C2-C3-C4-O5 57°; C3-C4-O5-H15 -56°; C2-C3-C6-C7 -66°; C3-C6-C7-C8 -180°", "energy_above_the_lowest_kcal_per_mol": 0.00}
{"conformer": "2", "shape": "C2-C3-C4-O5 -63°; C3-C4-O5-H15 58°; C2-C3-C6-C7 -175°; C3-C6-C7-C8 167°", "energy_above_the_lowest_kcal_per_mol": 0.07}
{"conformer": "3", "shape": "C2-C3-C4-O5 175°; C3-C4-O5-H15 -74°; C2-C3-C6-C7 -66°; C3-C6-C7-C8 -172°", "energy_above_the_lowest_kcal_per_mol": 0.69}
{"conformer": "4", "shape": "C2-C3-C4-O5 61°; C3-C4-O5-H15 -57°; C2-C3-C6-C7 66°; C3-C6-C7-C8 -71°", "energy_above_the_lowest_kcal_per_mol": 0.96}
{"conformer": "5", "shape": "C2-C3-C4-O5 57°; C3-C4-O5-H15 -56°; C2-C3-C6-C7 -172°; C3-C6-C7-C8 72°", "energy_above_the_lowest_kcal_per_mol": 1.05}

C#C[C@H](CO)CC=O

{"conformer": "1", "shape": "C2-C3-C4-O5 -173°; C3-C4-O5-H13 81°; C2-C3-C6-C7 70°; C3-C6-C7-O8 84°; hydrogen bond O5-H···O8 2.18 Å", "energy_above_the_lowest_kcal_per_mol": 0.00}
{"conformer": "2", "shape": "C2-C3-C4-O5 -62°; C3-C4-O5-H13 62°; C2-C3-C6-C7 -70°; C3-C6-C7-O8 -9°", "energy_above_the_lowest_kcal_per_mol": 0.08}
{"conformer": "3", "shape": "C2-C3-C4-O5 58°; C3-C4-O5-H13 -58°; C2-C3-C6-C7 -165°; C3-C6-C7-O8 5°", "energy_above_the_lowest_kcal_per_mol": 0.09}
{"conformer": "4", "shape": "C2-C3-C4-O5 177°; C3-C4-O5-H13 -74°; C2-C3-C6-C7 -76°; C3-C6-C7-O8 -11°", "energy_above_the_lowest_kcal_per_mol": 0.83}
{"conformer": "5", "shape": "C2-C3-C4-O5 59°; C3-C4-O5-H13 -59°; C2-C3-C6-C7 -172°; C3-C6-C7-O8 -127°", "energy_above_the_lowest_kcal_per_mol": 1.21}